Isomers (computed, isolated molecules, 298.15 K)

C5H8N2O (±0.8 kJ/mol):

| isomer | enthalpy above the lowest of these (kJ/mol) |
| --- | --- |
| N/C=C/C=C/C(N)=O | 0.0 |
| N/C=C\C=C\C(N)=O | 1.8 |
| N/C=C/C=C\C(N)=O | 3.5 |
| N/C=C\C=C/C(N)=O | 11.7 |

C6H11NO (±0.8 kJ/mol):

| isomer | enthalpy above the lowest of these (kJ/mol) |
| --- | --- |
| C/C(=C\[C@H]1CO1)CN | 0.0 |
| C/C(=C/[C@H]1CO1)CN | 3.7 |

C7H10N2O (±1.9 kJ/mol):

| isomer | enthalpy above the lowest of these (kJ/mol) |
| --- | --- |
| CC(=O)N/C=C\CCC#N | 0.0 |
| N/C=C/C=C\C=C\C(N)=O | 45.8 |
| C=C/N=C/C=C\NC(C)=O | 51.0 |
| N#CC[C@H](C=O)/C=C/CN | 102.1 |

C8H14O2S (±0.9 kJ/mol):

| isomer | enthalpy above the lowest of these (kJ/mol) |
| --- | --- |
| C=C[C@H]1CCC[C@@H]1S(C)(=O)=O | 0.0 |
| C=C[C@H]1CCC[C@H]1S(C)(=O)=O | 11.8 |

C9H11NO3 (±2 kJ/mol):

| isomer | enthalpy above the lowest of these (kJ/mol) |
| --- | --- |
| Cc1ccc(N(CO)C(=O)O)cc1 | 0.0 |
| CO[C@H](O)NC(=O)c1ccccc1 | 53.4 |
| NCOC(=O)[C@H](O)c1ccccc1 | 56.4 |
| Nc1ccc([C@H](O)C(=O)CO)cc1 | 90.5 |
| O=C(O)N(c1ccco1)C1CCC1 | 158.7 |
| CON(C(=O)O)c1ccc(C)cc1 | 190.4 |

C13H25NSi (±1 kJ/mol):

| isomer | enthalpy above the lowest of these (kJ/mol) |
| --- | --- |
| C[Si](C)(C)[C@H]1CC[C@H]2CC[C@@H]3C[C@H](N)[C@]231 | 0.0 |
| C[Si](C)(C)[C@H]1CC[C@H]2CC[C@@H]3C[C@@H](N)[C@]231 | 3.4 |
| C[Si](C)(C)[C@H]1CC[C@H]2CC[C@@H]3C[C@@H](N)[C@@]231 | 296.4 |

C14H19NO2 (±1.1 kJ/mol):

| isomer | enthalpy above the lowest of these (kJ/mol) |
| --- | --- |
| CC(C)(C)/C=N/OC(=O)CCc1ccccc1 | 0.0 |
| CC(C)(C)/C=N\OC(=O)CCc1ccccc1 | 8.9 |

C8H11NO (±0.8 kJ/mol):

| isomer | enthalpy above the lowest of these (kJ/mol) |
| --- | --- |
| C=CC[C@H](O)/C=C/CC#N | 0.0 |
| C=CC[C@H](O)/C=C\CC#N | 12.6 |